Tautomers, computed (isolated molecules, 298.15 K, ±1 to 3 kJ/mol)

tautomer A              tautomer B              ΔH (A to B) (kJ/mol)  ΔG (A to B) (kJ/mol)
NC(=O)C=NCc1ccncc1      N=C(O)C=NCc1ccncc1      44                    47
NC(=O)CN=CBr            NC(O)=CN=CBr            58                    61
NC(=O)CN=CBr            N=C(O)CN=CBr            51                    53
NC(=O)CN=CC(=O)O        N=C(O)C=NC=C(O)O        104                   106
NC(=O)CN=CC(=O)O        NC(O)=CN=CC(=O)O        48                    50
NC(=O)CN=CC(=O)O        NC(=O)C=NCC(=O)O        -4                    -5
NC(=O)CN=CC(=O)O        N=C(O)C=NCC(=O)O        40                    42
NC(=O)CN=CCO            N=C(O)CN=CCO            59                    60
NC(=O)CN=CCO            NC(O)=CN=CCO            75                    76
NC(=O)CN=CCc1ccccc1     NC(O)=CN=CCc1ccccc1     66                    68
NC(=O)CN=CCc1ccccc1     N=C(O)CN=CCc1ccccc1     52                    54
NC=NCN                  N=CNCN                  -4                    -4
NCC=NCC(=O)O            NCC=NC=C(O)O            63                    64
NCCN=CCC(=O)O           NCCN=CC=C(O)O           32                    35
NCCN=CCC(=O)O           NCCNC=CC(=O)O           -21                   -20
NCN=CCC(=O)O            NCNC=CC(=O)O            -30                   -28
NCN=CCC(=O)O            NCN=CC=C(O)O            28                    32
Nc1ccc(CN=CCC(=O)O)cc1  Nc1ccc(CNC=CC(=O)O)cc1  -23                   -22
Nc1ccc(CN=CCC(=O)O)cc1  Nc1ccc(CN=CC=C(O)O)cc1  40                    42
O=C(O)CC=NCBr           OC(O)=CC=NCBr           22                    27
O=C(O)CC=NCBr           O=C(O)C=CNCBr           -39                   -35
O=C(O)CC=NCCO           O=C(O)C=CNCCO           -26                   -24
O=C(O)CC=NCCO           OCCN=CC=C(O)O           33                    36